One bond to hydrogen stretched or pressed, calculated positions (Å) and forces (eV/Å, ±0.009). Atoms in the order of the SMILES, hydrogens last

molecule,bond,relaxed length (Å),length (Å),"force on H, away from its neighbour (eV/Å)",energy above the relaxed shape (eV)
N#CC[C@@H](O)CC(=O)C[C@@H]1CO1,C3–H13,1.091,1.004,3.694,0.147
CC(C)[C@@H]1C[C@@H]1/C=C/Cl,C1–H10,1.089,1.308,-3.923,0.524
COC(=O)/C(C)=C\CN,C1–H12,1.083,0.954,6.533,0.372

## N#CC[C@@H](O)CC(=O)C[C@@H]1CO1

atom x y z Fx Fy Fz
N1 -0.764 -4.033 1.153 0.003 -0.029 0.058
C2 -0.832 -3.479 0.142 0.050 -0.022 -0.030
C3 -0.882 -2.741 -1.117 3.108 -1.517 0.291
C4 0.205 -1.673 -1.193 0.099 -0.020 0.028
O5 0.046 -1.074 -2.460 -0.028 -0.019 -0.003
C6 0.077 -0.659 -0.068 0.002 -0.011 -0.023
C7 1.112 0.434 -0.150 0.034 -0.006 -0.034
O8 1.896 0.516 -1.077 -0.038 -0.004 0.038
C9 1.095 1.477 0.946 0.013 0.009 -0.004
C10 0.071 2.531 0.614 0.002 0.000 -0.011
C11 -0.747 3.152 1.652 -0.011 0.000 0.001
O12 -1.294 2.146 0.793 0.003 0.006 0.005
H13 -1.781 -2.304 -1.210 -3.304 1.617 -0.341
H14 -0.760 -3.433 -1.948 0.065 -0.031 0.009
H15 1.183 -2.158 -1.122 0.007 0.013 -0.003
H16 0.773 -0.448 -2.548 0.012 0.014 0.001
H17 0.165 -1.146 0.906 0.002 -0.001 0.003
H18 -0.907 -0.179 -0.083 -0.011 0.008 0.005
H19 2.084 1.930 1.001 -0.011 -0.004 0.002
H20 0.840 1.023 1.903 -0.002 0.002 0.004
H21 0.252 3.087 -0.299 0.000 -0.006 0.006
H22 -1.145 4.146 1.497 0.004 -0.003 0.002
H23 -0.610 2.844 2.680 0.000 0.004 -0.003

## CC(C)[C@@H]1C[C@@H]1/C=C/Cl

atom x y z Fx Fy Fz
C1 0.274 0.417 2.531 -1.393 2.560 1.549
C2 -0.199 0.375 1.081 -0.120 0.186 0.095
C3 -1.715 0.243 1.001 0.008 -0.014 -0.016
C4 0.476 -0.763 0.355 0.013 -0.049 0.085
C5 1.821 -0.580 -0.274 0.032 0.003 -0.012
C6 0.606 -0.788 -1.153 -0.003 0.002 -0.003
C7 0.104 0.321 -1.980 0.024 0.010 0.022
C8 -0.471 0.126 -3.163 -0.018 -0.008 -0.036
Cl9 -1.056 1.428 -4.139 0.003 -0.004 0.006
H10 -0.272 1.415 3.176 1.645 -3.006 -1.911
H11 1.357 0.522 2.587 -0.066 0.166 0.097
H12 -0.002 -0.506 3.045 -0.103 0.135 0.117
H13 0.095 1.313 0.603 -0.005 -0.009 0.002
H14 -2.052 0.225 -0.035 -0.005 0.002 -0.006
H15 -2.208 1.071 1.511 0.008 -0.007 0.002
H16 -2.039 -0.685 1.476 0.000 0.006 0.002
H17 0.290 -1.736 0.799 0.000 0.014 -0.010
H18 2.235 0.419 -0.257 -0.001 -0.005 0.000
H19 2.548 -1.376 -0.219 -0.012 0.006 0.000
H20 0.517 -1.764 -1.611 -0.004 0.003 0.008
H21 0.216 1.334 -1.614 -0.005 0.000 0.003
H22 -0.618 -0.847 -3.608 0.000 0.009 0.008

## COC(=O)/C(C)=C\CN

atom x y z Fx Fy Fz
C1 0.404 2.573 -1.750 1.369 -6.066 -0.628
O2 -0.131 1.955 -0.575 0.002 -0.111 0.034
C3 0.051 0.624 -0.516 -0.006 -0.003 -0.016
O4 0.621 0.005 -1.385 -0.009 0.004 0.021
C5 -0.554 0.046 0.712 -0.009 0.027 0.007
C6 -1.676 0.811 1.355 0.013 -0.022 -0.036
C7 -0.101 -1.115 1.206 -0.003 -0.004 0.002
C8 1.028 -1.946 0.670 0.012 -0.032 0.017
N9 0.505 -2.909 -0.303 -0.010 0.020 0.020
H10 -0.059 2.154 -2.640 0.052 -0.080 0.011
H11 1.478 2.420 -1.803 0.004 -0.097 -0.022
H12 0.198 3.501 -1.666 -1.413 6.351 0.588
H13 -2.075 0.251 2.196 -0.005 -0.006 0.013
H14 -2.481 0.995 0.644 -0.001 -0.001 0.009
H15 -1.332 1.781 1.707 0.000 0.018 0.012
H16 -0.610 -1.506 2.080 -0.002 -0.008 0.002
H17 1.806 -1.300 0.260 0.006 0.004 -0.003
H18 1.459 -2.509 1.498 -0.006 0.010 -0.016
H19 0.263 -2.396 -1.142 0.004 -0.003 -0.010
H20 1.234 -3.561 -0.560 0.004 -0.006 -0.004